## Geometry of O=C(Cc1ccccn1)[C@]12CNCO[C@H]1[C@@H]1CCCN[C@H]12, C16H21N3O2 (calculated, gas phase, Å, at the energy minimum)

Rotational constants (GHz): 0.473, 0.290, 0.217

42
O=C(Cc1ccccn1)[C@]12CNCO[C@H]1[C@@H]1CCCN[C@H]12 C16H21N3O2
C -0.461 3.619 1.676
C 0.417 -3.854 -0.545
C 0.376 -0.205 -3.015
C 0.037 -0.026 -0.544
H 0.793 -4.872 -0.564
H -0.460 2.219 -1.748
H -0.932 -1.955 1.816
H 2.277 -1.194 -0.907
H 0.845 0.728 -0.580
H 1.535 3.202 0.985
H -0.387 -3.749 -1.279
H 2.431 0.594 2.743
O 1.537 -3.051 -0.948
N -0.407 0.997 2.619
C -1.482 1.773 2.788
H -0.481 4.633 1.303
H 0.624 -3.661 1.443
H 0.478 -0.847 -3.891
C 1.303 -1.683 -0.845
C 0.651 1.519 1.989
N -1.259 0.605 -0.617
N -0.101 -3.540 0.746
H -2.460 3.661 2.494
O 1.755 -1.725 2.333
C -0.928 0.612 -3.098
C 0.662 2.825 1.499
H -2.193 1.923 -1.947
C 1.830 0.598 1.834
H 2.462 0.930 1.009
C 1.377 -0.835 1.600
H -0.625 -1.609 -1.775
H -0.900 1.295 -3.948
H -1.423 1.208 0.182
C -0.584 -2.165 0.807
H -1.757 -0.079 -3.265
H 1.243 0.461 -2.987
C -1.561 3.083 2.335
H -1.440 -2.067 0.140
C -1.226 1.431 -1.836
C 0.496 -1.144 0.417
C 0.255 -0.967 -1.718
H -2.319 1.315 3.300